# Conformers (computed, isolated molecules, atoms numbered as in the SMILES, hydrogens last, machine-learned potential, ±0.1 kcal/mol)

## CN(C)[C@H]1[C@@H](Br)c2c(ncc3ncnnc23)SC[C@]1(Cl)N(C)C

conformer: shape | ΔE (kcal/mol)
- 1: C1-N2-C4-C5 82°; C18-C19-N21-C22 43° | 0.00
- 2: C1-N2-C4-C5 132°; C18-C19-N21-C22 46° | 2.49
- 3: C1-N2-C4-C5 59°; C18-C19-N21-C22 -178° | 4.07
- 4: C1-N2-C4-C5 -51°; C18-C19-N21-C22 -105° | 4.63
- 5: C1-N2-C4-C5 81°; C18-C19-N21-C22 48° | 5.80

## CN(C)[C@H]1[C@@H](Br)c2c(ncc3ncnnc23)SC[C@@]1(Cl)N(C)C

- 1: C1-N2-C4-C5 -44°; C18-C19-N21-C22 -27° | 0.00
- 2: C1-N2-C4-C5 146°; C18-C19-N21-C22 -28° | 4.51
- 3: C1-N2-C4-C5 -91°; C18-C19-N21-C22 -39° | 4.79

## CCc1cccc(C(=O)NCC=O)c1

- 1: C1-C2-C3-C4 -84°; C6-C7-C8-O9 -162°; C7-C8-N10-C11 177°; C8-N10-C11-C12 -169°; N10-C11-C12-O13 1° | 0.00
- 2: C1-C2-C3-C4 -92°; C6-C7-C8-O9 -18°; C7-C8-N10-C11 -177°; C8-N10-C11-C12 172°; N10-C11-C12-O13 -2° | 0.09
- 3: C1-C2-C3-C4 83°; C6-C7-C8-O9 -21°; C7-C8-N10-C11 -176°; C8-N10-C11-C12 167°; N10-C11-C12-O13 -1° | 0.11
- 4: C1-C2-C3-C4 1°; C6-C7-C8-O9 -19°; C7-C8-N10-C11 -178°; C8-N10-C11-C12 174°; N10-C11-C12-O13 -1° | 0.93